(CaS)2 clusters by shape (machine-learned potential, ±1.7 kJ/mol), calculated

shape	neighbours per atom	length × width × height (Å)	energy above the lowest (kJ/mol)
flat ring	2.0	3.0 × 2.5 × 0.0	0
chain	1.5	7.6 × 0.0 × 0.0	268

Lowest (Å):
atom,x,y,z
Ca,2.330,0.205,3.728
S,-0.058,0.132,2.898
Ca,0.899,-1.847,1.648
S,3.287,-1.772,2.476


(CaS)24 clusters by shape (±1.7 kJ/mol)

shape                         neighbours per atom  length × width × height (Å)  energy above the lowest of the shapes tried (kJ/mol)
stack of 6 rings of 8 atoms   3.7                  13.7 × 6.8 × 6.8             745
block of 3 × 4 × 4 atoms      4.3                  8.6 × 8.6 × 5.8              0
stack of 8 rings of 6 atoms   3.8                  19.1 × 5.7 × 4.9             569
block of 2 × 4 × 6 atoms      4.2                  13.9 × 8.4 × 3.0             187
stack of 4 rings of 12 atoms  3.5                  10.4 × 10.4 × 8.3            1119

Lowest (Å):
48
Ca24S24
Ca      0.244      0.345      0.345
S       0.035      0.080      2.942
Ca      0.148      0.211      5.730
S       0.145      0.187      8.400
S       0.039      2.942      0.082
Ca      0.082      2.898      2.900
S      -0.014      2.934      5.654
Ca      0.152      2.857      8.377
Ca      0.156      5.729      0.214
S      -0.007      5.652      2.938
Ca      0.083      5.688      5.692
S       0.042      5.645      8.509
S       0.156      8.400      0.192
Ca      0.160      8.376      2.862
S       0.045      8.506      5.650
Ca      0.254      8.242      8.247
S       2.859      0.070      0.073
Ca      2.860      0.116      2.919
S       2.858      0.034      5.639
Ca      2.859      0.193      8.390
Ca      2.863      2.917      0.118
S       2.864      2.896      2.899
Ca      2.861      2.886      5.699
S       2.861      2.944      8.550
S       2.866      5.637      0.038
Ca      2.868      5.695      2.891
S       2.865      5.684      5.690
Ca      2.866      5.664      8.471
Ca      2.870      8.388      0.201
S       2.870      8.547      2.952
Ca      2.869      8.465      5.672
S       2.869      8.511      8.518
Ca      5.475      0.338      0.345
S       5.684      0.074      2.942
Ca      5.568      0.204      5.730
S       5.572      0.181      8.400
S       5.688      2.935      0.082
Ca      5.646      2.891      2.899
S       5.736      2.928      5.654
Ca      5.571      2.851      8.377
Ca      5.576      5.723      0.214
S       5.742      5.645      2.938
Ca      5.647      5.682      5.692
S       5.690      5.638      8.509
S       5.584      8.393      0.192
Ca      5.580      8.369      2.863
S       5.694      8.499      5.650
Ca      5.484      8.235      8.247


(KCl)5 clusters by shape (±1.7 kJ/mol)

| shape | neighbours per atom | length × width × height (Å) | energy above the lowest (kJ/mol) |
| --- | --- | --- | --- |
| flat ring | 2.0 | 9.2 × 8.8 × 0.1 | 125 |
| irregular | 3.4 | 5.6 × 5.6 × 3.5 | 0 |
| flat sheet | 2.6 | 11.7 × 3.1 × 0.0 | 58 |

Lowest (Å):
Cl (-2.85, -0.75, -0.16); K (2.58, -2.79, -0.68); K (-1.57, -3.06, -1.29); Cl (0.58, -1.03, -2.33); Cl (0.05, 2.45, -0.29); K (-1.73, 1.07, -2.07); K (2.43, 1.34, -1.46); Cl (3.18, -0.36, 0.72); Cl (0.28, -3.55, 0.85); K (0.04, -0.40, 1.08)


(MgS)20 clusters by shape (±0.017 eV)

| shape | neighbours per atom | length × width × height (Å) | energy above the lowest of the shapes tried (eV) |
| --- | --- | --- | --- |
| hollow cage | 3.0 | 10.6 × 9.9 × 6.2 | 2.45 |
| block of 2 × 4 × 5 atoms | 4.1 | 10.1 × 7.8 × 3.0 | 0.00 |
| stack of 4 rings of 10 atoms | 3.5 | 8.2 × 7.9 × 7.9 | 3.96 |
| stack of 5 rings of 8 atoms | 3.6 | 10.0 × 6.2 × 6.2 | 2.31 |

Lowest (Å):
atom,x,y,z
Mg,0.314,0.277,0.307
S,-0.171,-0.092,2.597
Mg,0.213,0.115,5.012
S,-0.177,-0.090,7.426
Mg,0.303,0.282,9.717
S,-0.169,2.580,-0.034
Mg,0.059,2.478,2.532
S,-0.199,2.522,5.010
Mg,0.052,2.480,7.489
S,-0.184,2.586,10.054
Mg,0.180,5.024,0.169
S,-0.158,4.958,2.590
Mg,0.134,5.055,5.009
S,-0.165,4.961,7.427
Mg,0.165,5.030,9.849
S,-0.108,7.461,0.086
Mg,0.156,7.399,2.539
S,-0.150,7.621,5.007
Mg,0.149,7.402,7.475
S,-0.124,7.467,9.928
S,2.630,0.048,0.096
Mg,2.355,0.113,2.547
S,2.652,-0.107,5.015
Mg,2.350,0.116,7.482
S,2.618,0.054,9.935
Mg,2.344,2.486,0.175
S,2.674,2.554,2.597
Mg,2.371,2.461,5.014
S,2.667,2.557,7.432
Mg,2.331,2.492,9.852
S,2.695,4.931,-0.029
Mg,2.456,5.036,2.535
S,2.705,4.995,5.013
Mg,2.449,5.039,7.490
S,2.680,4.938,10.055
Mg,2.206,7.235,0.307
S,2.682,7.608,2.598
Mg,2.289,7.402,5.011
S,2.675,7.611,7.425
Mg,2.192,7.241,9.715


(NaBr)14 clusters by shape (from a machine-learned potential, ±0.4 kcal/mol)

| shape | neighbours per atom | length × width × height (Å) | energy above the lowest of the shapes tried (kcal/mol) |
| --- | --- | --- | --- |
| irregular | 3.6 | 16.2 × 5.4 × 3.3 | 0.0 |
| hollow cage | 3.0 | 9.6 × 9.0 × 7.3 | 18.9 |

Lowest (Å):
28
Na14Br14
Br      0.530      3.131      7.674
Na      1.753      0.593      7.678
Na     -1.725      1.559      7.601
Br     -0.500     -0.916      8.142
Na      1.624      3.139      5.161
Br      3.185      0.846      5.344
Br     -3.144      0.811      5.367
Br      0.455      2.650      2.700
Na     -1.870      0.996      2.914
Na     -1.601     -1.478      5.695
Na      1.918      0.110      2.989
Br     -0.406     -1.550      3.203
Na      0.414      2.039     -0.064
Br      2.122     -0.259      0.196
Br     -2.125      0.703      0.122
Br      0.470      2.015     -2.884
Na     -1.850      0.322     -2.646
Na     -0.416     -1.592      0.374
Na      1.789     -0.528     -2.583
Br     -0.532     -2.225     -2.372
Na      0.378      1.411     -5.656
Br      2.084     -0.929     -5.337
Br     -2.206      0.089     -5.414
Br     -0.582     -2.806     -7.974
Na     -1.794     -0.326     -8.132
Na     -0.503     -2.259     -5.209
Na      1.624     -1.148     -8.067
Br      0.413      1.303     -8.471


(NaBr)4 clusters by shape (±0.017 eV)

| shape | neighbours per atom | length × width × height (Å) | energy above the lowest (eV) |
| --- | --- | --- | --- |
| flat ring | 2.0 | 6.3 × 6.2 × 0.1 | 1.01 |
| flat sheet | 2.5 | 8.2 × 3.2 × 0.0 | 0.78 |
| cube | 3.0 | 4.1 × 4.1 × 3.0 | 0.00 |

Lowest (Å):
8
Na4Br4
Na      0.195      0.215      0.187
Br     -0.037     -0.024      2.952
Br     -0.030      2.979     -0.038
Na      0.223      2.734      2.722
Br      2.957     -0.041     -0.042
Na      2.724      0.199      2.719
Na      2.731      2.724      0.179
Br      2.985      2.960      2.942